## Conformers of CCO[C@@]12CCC[C@]1(F)N[C@H](C(C)(C)C)CCN2 (calculated, isolated molecules, atoms numbered as in the SMILES, hydrogens last, ±0.1 kcal/mol)

conformer: shape | relative energy (kcal/mol)
1: C1-C2-O3-C4 163°; C2-O3-C4-C5 60°; N10-C11-C12-C13 -179° | 0.00
2: C1-C2-O3-C4 172°; C2-O3-C4-C5 57°; N10-C11-C12-C13 177° | 0.88
3: C1-C2-O3-C4 -172°; C2-O3-C4-C5 163°; N10-C11-C12-C13 179° | 1.42
4: C1-C2-O3-C4 160°; C2-O3-C4-C5 61°; N10-C11-C12-C13 57° | 2.27